# Computed bond dissociation enthalpies (isolated molecules, 298.15 K, from a machine-learned potential, ±0.5 kcal/mol)

## O=C(O)CN=CCF

bond: radicals formed | bond dissociation enthalpy (kcal/mol)
O-H: [O]C(=O)CN=CCF + hydrogen atom, [H] | 110.5
C-O: O=[C]CN=CCF + hydroxyl radical, [OH] | 109.1
C-H: O=C(O)CN=[C]CF + hydrogen atom, [H] | 98.2
C-F: [CH2]C=NCC(=O)O + fluorine atom, [F] | 97.9
C-C: [CH]=NCC(=O)O + [CH2]F | 90.8
C-H: O=C(O)CN=C[CH]F + hydrogen atom, [H] | 87.2
C-H: O=C(O)[CH]N=CCF + hydrogen atom, [H] | 83.8
C-C: O=[C]O + [CH2]N=CCF | 78.3
C-N: [CH2]C(=O)O + [N]=CCF | 70.1

## O=C(O)CN=CCS

O-H: [O]C(=O)CN=CCS + hydrogen atom, [H] | 110.4
C-O: O=[C]CN=CCS + hydroxyl radical, [OH] | 109.2
C-H: O=C(O)CN=[C]CS + hydrogen atom, [H] | 100.1
S-H: O=C(O)CN=CC[S] + hydrogen atom, [H] | 87.9
C-C: [CH]=NCC(=O)O + [CH2]S | 85.7
C-H: O=C(O)[CH]N=CCS + hydrogen atom, [H] | 83.6
C-H: O=C(O)CN=C[CH]S + hydrogen atom, [H] | 83.4
C-C: O=[C]O + [CH2]N=CCS | 79.0
C-N: [CH2]C(=O)O + [N]=CCS | 70.5
C-S: [CH2]C=NCC(=O)O + sulfanyl radical, [SH] | 63.0

## O=CCC=NCC(=O)O

O-H: [O]C(=O)CN=CCC=O + hydrogen atom, [H] | 110.5
C-O: O=[C]CN=CCC=O + hydroxyl radical, [OH] | 109.4
C-H: O=CC[C]=NCC(=O)O + hydrogen atom, [H] | 98.8
C-H: O=[C]CC=NCC(=O)O + hydrogen atom, [H] | 89.9
C-H: O=C[CH]C=NCC(=O)O + hydrogen atom, [H] | 84.9
C-H: O=CCC=N[CH]C(=O)O + hydrogen atom, [H] | 84.0
C-C: [CH2]C=O + [CH]=NCC(=O)O | 83.8
C-C: [CH2]N=CCC=O + O=[C]O | 79.4
C-C: formyl radical, [CH]=O + [CH2]C=NCC(=O)O | 70.8
C-N: [N]=CCC=O + [CH2]C(=O)O | 70.2

## O=CCC=NCC1CC1

C-H: O=CCC=NCC1[CH]C1 + hydrogen atom, [H] | 108.8
C-H: O=CCC=NC[C]1CC1 + hydrogen atom, [H] | 107.1
C-H: O=CC[C]=NCC1CC1 + hydrogen atom, [H] | 96.8
C-H: O=[C]CC=NCC1CC1 + hydrogen atom, [H] | 89.2
C-C: [CH2]N=CCC=O + [CH]1CC1 | 87.5
C-H: O=C[CH]C=NCC1CC1 + hydrogen atom, [H] | 84.2
C-H: O=CCC=N[CH]C1CC1 + hydrogen atom, [H] | 83.4
C-C: [CH2]C=O + [CH]=NCC1CC1 | 82.4
C-N: [N]=CCC=O + [CH2]C1CC1 | 73.4
C-C: formyl radical, [CH]=O + [CH2]C=NCC1CC1 | 71.9